Reaction enthalpies from bond strengths, calculated (isolated molecules, 298.15 K, bond dissociation enthalpies in kJ/mol, ±2 kJ/mol)

CSCc1nn[nH]n1 + ammonia (N) → NCc1nn[nH]n1 + methanethiol (CS); broken C-S in CSCc1nn[nH]n1 268.8, N-H in ammonia (N) 448.6; formed C-N in NCc1nn[nH]n1 320.4, S-H in methanethiol (CS) 360.3; ΔH 717.4 - 680.7 = 36.7 kJ/mol